Electron affinities of radicals (calculated, isolated molecules, 298.15 K, from a machine-learned potential, ±2 kJ/mol):

radical,anion,electron affinity (kJ/mol)
Cc1cnc(C[NH])cn1,Cc1cnc(C[NH-])cn1,121.1
CSCOC(=O)[C](O)C(C)C,CSCOC(=O)[C-](O)C(C)C,143.9
CSCOC(=O)C([O])C(C)C,CSCOC(=O)C([O-])C(C)C,264.1